# Calculated conformers (isolated molecules, atoms numbered as in the SMILES, hydrogens last, ±0.4 kJ/mol)

## O=C(N[C@H]1CC[C@H]1NS(=O)(=O)c1cccnc1)c1ncncn1

conformer: shape, energy above the lowest (kJ/mol)
- 1: O1-C2-N3-C4 -3°; C2-N3-C4-C5 -54°; C6-C7-N8-S9 -164°; C7-N8-S9-O10 38°; N8-S9-C12-C13 100°; hydrogen bond N8-H···O1 2.09 Å, 0.00
- 2: O1-C2-N3-C4 5°; C2-N3-C4-C5 -175°; C6-C7-N8-S9 -16°; C7-N8-S9-O10 -31°; N8-S9-C12-C13 -112°; hydrogen bond N8-H···O1 2.13 Å, 5.51
- 3: O1-C2-N3-C4 -1°; C2-N3-C4-C5 140°; C6-C7-N8-S9 -150°; C7-N8-S9-O10 8°; N8-S9-C12-C13 -89°, 14.35
- 4: O1-C2-N3-C4 5°; C2-N3-C4-C5 167°; C6-C7-N8-S9 -137°; C7-N8-S9-O10 53°; N8-S9-C12-C13 -85°, 15.24

## O=C(N[C@H]1CC[C@@H]1NS(=O)(=O)c1cccnc1)c1ncncn1

- 1: O1-C2-N3-C4 -1°; C2-N3-C4-C5 155°; C6-C7-N8-S9 138°; C7-N8-S9-O10 -45°; N8-S9-C12-C13 84°, 0.00
- 2: O1-C2-N3-C4 -9°; C2-N3-C4-C5 177°; C6-C7-N8-S9 114°; C7-N8-S9-O10 173°; N8-S9-C12-C13 -109°; hydrogen bond N8-H···O1 2.26 Å, 1.60
- 3: O1-C2-N3-C4 -1°; C2-N3-C4-C5 -171°; C6-C7-N8-S9 93°; C7-N8-S9-O10 -53°; N8-S9-C12-C13 -120°; hydrogen bond N8-H···O1 2.08 Å, 4.42